Acidities of CC(=O)C(CO)CO (computed, isolated molecules, 298.15 K, ±1.9 kJ/mol):

ion formed          atom  deprotonation enthalpy (kJ/mol)
[CH2-]C(=O)C(CO)CO  C     1480.2
CC(=O)[C-](CO)CO    C     1482.0
CC(=O)C(C[O-])CO    O     1494.0